**Calculated reaction enthalpies from bond strengths (isolated molecules, 298.15 K, bond dissociation enthalpies in kcal/mol, machine-learned potential, ±0.5 kcal/mol)**

CC(=O)ON1CCCC1 + hydrogen bromide (Br) -> CC(=O)OBr + pyrrolidine (C1CCNC1); broken O-N in CC(=O)ON1CCCC1 51.0, Br-H in hydrogen bromide (Br) 87.2; formed O-Br in CC(=O)OBr 42.5, N-H in pyrrolidine (C1CCNC1) 91.4; ΔH 138.2 - 133.9 = 4.3 kcal/mol